Calculated bonds broken and formed (isolated molecules, 298.15 K, bond dissociation enthalpies in kcal/mol, machine-learned potential, ±0.5 kcal/mol)

C=CCCC(Br)c1cccs1 + S → SCC(Br)c1cccs1 + C=CC; broken C-C in C=CCCC(Br)c1cccs1 74.3, S-H in S 90.9; formed C-S in SCC(Br)c1cccs1 73.8, C-H in C=CC 87.4; ΔH 165.2 - 161.2 = 4.0 kcal/mol